# Computed isomers of C14H9NO (isolated molecules, 298.15 K, ±3 kJ/mol)

| isomer | relative enthalpy (kJ/mol) |
| --- | --- |
| C#C/C(=C\C=C)C(=O)c1ccc(C#N)cc1 | 79 |
| N#Cc1ccc(C=C=Cc2ccco2)cc1 | 15 |
| CC#Cc1ccc(-c2ccc(C#N)cc2)o1 | 0 |